A distorted molecule: calculated positions (Å), displacements from the relaxed shape (Å), forces (eV/Å, ±0.009) and work on the way back, half of force times distance (eV); atoms in the order of the SMILES, hydrogens last

**CC(=O)Cn1ccnn1**

16
positions, displacements, forces, work
C -1.497 0.374 -1.081 0.031 -0.065 0.120 2.345 3.304 -2.893 0.245
C -1.788 -0.191 0.213 -0.011 0.006 0.078 5.918 2.265 -1.293 0.076
O -2.707 -0.830 0.383 0.087 -0.047 -0.036 -6.996 -4.369 1.784 0.234
C -0.727 -0.039 1.248 -0.035 0.014 0.046 1.596 -4.911 -1.949 0.107
N 0.553 0.015 0.619 -0.086 -0.059 -0.041 1.565 2.304 0.164 0.139
C 1.400 -0.946 0.277 -0.068 -0.051 0.063 3.027 2.539 -1.843 0.226
C 2.557 -0.275 -0.284 0.022 -0.064 0.022 -4.481 0.957 2.644 0.051
N 2.293 1.088 -0.132 -0.015 -0.035 0.029 5.561 -2.358 -3.029 0.044
N 1.230 1.314 0.312 0.075 0.023 -0.109 -6.930 0.581 3.407 0.439
H -2.345 0.265 -1.703 0.079 -0.098 0.105 -1.023 0.161 -0.523 0.076
H -0.659 -0.066 -1.695 0.037 -0.008 0.006 -0.611 -0.033 1.166 0.008
H -1.150 1.501 -1.062 0.084 0.020 0.009 -0.865 -2.038 0.225 0.056
H -0.684 -0.956 1.853 0.060 -0.050 -0.020 -0.547 0.474 0.117 0.029
H -1.027 0.736 1.765 -0.132 -0.120 -0.004 -0.404 4.209 3.004 0.232
H 1.253 -1.965 0.378 0.014 -0.024 0.068 -0.500 -1.624 0.215 -0.023
H 3.367 -0.486 -0.848 -0.070 0.097 -0.092 2.344 -1.462 -1.196 0.098

Sum of the work: 2.035 eV. Energy above the relaxed shape: 2.083 eV